**Bonds broken and formed, calculated (isolated molecules, 298.15 K, bond dissociation enthalpies in kJ/mol, from a machine-learned potential, ±2 kJ/mol)**

CC1([N+](=O)[O-])OCCO1 + ClCl (chlorine) → Cl (hydrogen chloride) + CC1([N+](=O)[O-])OCC(Cl)O1: ΔH -127 kJ/mol
  broken: H-C in CC1([N+](=O)[O-])OCCO1 408, Cl-Cl in ClCl (chlorine) 242
  formed: H-Cl in Cl (hydrogen chloride) 431, C-Cl in CC1([N+](=O)[O-])OCC(Cl)O1 346